**Conformers of C1=C[C@@H](C2CCC2)C1, calculated (gas phase, atoms numbered as in the SMILES, hydrogens last, machine-learned potential, ±0.4 kJ/mol)**

| conformer | shape | relative energy (kJ/mol) |
| --- | --- | --- |
| 1 | C2-C3-C4-C5 -79° | 0.0 |
| 2 | C2-C3-C4-C5 45° | 0.5 |
| 3 | C2-C3-C4-C5 159° | 1.1 |
| 4 | C2-C3-C4-C5 179° | 1.9 |
| 5 | C2-C3-C4-C5 40° | 2.2 |